Computed positions (Å), relaxed molecules. Atoms in the order of the SMILES, hydrogens last

25
C12H9F3O
C -1.874 1.164 2.766
C -0.763 2.165 2.559
O -0.957 3.361 2.624
C 0.601 1.641 2.252
C 1.028 0.262 2.712
C 0.757 0.369 1.451
C 0.617 -0.153 0.115
C 0.893 -1.497 -0.160
C 0.746 -1.988 -1.446
C 0.322 -1.138 -2.465
C 0.113 -1.694 -3.843
F 0.197 -0.751 -4.784
F 1.011 -2.640 -4.138
F -1.098 -2.259 -3.962
C 0.046 0.198 -2.205
C 0.196 0.690 -0.914
H -2.796 1.698 2.973
H -1.994 0.541 1.880
H -1.635 0.497 3.595
H 1.341 2.430 2.154
H 1.349 -0.307 3.564
H 1.223 -2.147 0.638
H 0.963 -3.024 -1.663
H -0.276 0.850 -3.003
H -0.011 1.729 -0.695

Bonds of each atom but hydrogen, with their lengths:
C1: C2 1.510, H17 1.085, H18 1.090, H19 1.091
C2: C1 1.510, O3 1.213, C4 1.493
O3: C2 1.213
C4: C2 1.493, C5 1.515, C6 1.511, H20 1.086
C5: C4 1.515, C6 1.294, H21 1.074
C6: C4 1.511, C5 1.294, C7 1.441
C7: C6 1.441, C8 1.399, C16 1.395
C8: C7 1.399, C9 1.384, H22 1.081
C9: C8 1.384, C10 1.393, H23 1.080
C10: C9 1.393, C11 1.501, C15 1.389
C11: C10 1.501, F12 1.335, F13 1.337, F14 1.342
F12: C11 1.335
F13: C11 1.337
F14: C11 1.342
C15: C10 1.389, C16 1.390, H24 1.080
C16: C7 1.395, C15 1.390, H25 1.082

Double bonds: C2=O3, C5=C6
Aromatic bonds: C7:C8, C7:C16, C8:C9, C9:C10, C10:C15, C15:C16

SMILES: CC(=O)[C@H]1C=C1c1ccc(C(F)(F)F)cc1


22
C11H7N3S
N 2.914 -1.919 -4.617
C 2.340 -1.526 -3.691
C 1.635 -1.042 -2.539
C 2.346 -0.479 -1.478
C 1.664 -0.022 -0.362
C 0.271 -0.115 -0.293
C -0.469 0.359 0.898
C 0.129 0.492 2.149
C -0.675 0.937 3.186
N -1.966 1.232 3.031
C -2.439 1.057 1.794
S -4.130 1.407 1.491
N -1.765 0.639 0.724
C -0.431 -0.665 -1.367
C 0.242 -1.133 -2.482
H 3.421 -0.399 -1.536
H 2.221 0.429 0.446
H 1.162 0.238 2.323
H -0.276 1.060 4.184
H -4.387 1.741 2.760
H -1.508 -0.720 -1.311
H -0.299 -1.567 -3.309

Bonds of each atom but hydrogen, with their lengths:
N1: C2 1.158
C2: N1 1.158, C3 1.435
C3: C2 1.435, C4 1.396, C15 1.397
C4: C3 1.396, C5 1.385, H16 1.080
C5: C4 1.385, C6 1.398, H17 1.080
C6: C5 1.398, C7 1.480, C14 1.396
C7: C6 1.480, C8 1.393, N13 1.337
C8: C7 1.393, C9 1.386, H18 1.078
C9: C8 1.386, N10 1.333, H19 1.082
N10: C9 1.333, C11 1.336
C11: N10 1.336, S12 1.753, N13 1.332
S12: C11 1.753, H20 1.337
N13: C7 1.337, C11 1.332
C14: C6 1.396, C15 1.384, H21 1.080
C15: C3 1.397, C14 1.384, H22 1.079

Triple bond: N1#C2
Aromatic bonds: C3:C4, C3:C15, C4:C5, C5:C6, C6:C14, C7:C8, C7:N13, C8:C9, C9:N10, N10:C11, C11:N13, C14:C15

SMILES: N#Cc1ccc(-c2ccnc(S)n2)cc1